Proton affinities, calculated (isolated molecules, 298.15 K, from a machine-learned potential, ±0.5 kcal/mol):

**CN(C)C=CO[Si](C)(C)C**

ion formed: atom, proton affinity (kcal/mol)
C[NH+](C)C=CO[Si](C)(C)C: N, 235.0

**COC(=O)C=CO[Si](C)(C)C**

COC(=[OH+])C=CO[Si](C)(C)C: O, 218.3
C[OH+]C(=O)C=CO[Si](C)(C)C: O, 197.6